**Enthalpies of isomers (calculated, isolated molecules, 298.15 K)**

C6H5N5S (±0.9 kJ/mol):

| isomer | ΔH relative to the lowest isomer listed (kJ/mol) |
| --- | --- |
| C(=N\c1ccsc1)/n1cnnn1 | 0 |
| C(=N/c1ccsc1)/n1cnnn1 | 16 |

C12H10BrNO2 (±3 kJ/mol):

| isomer | ΔH relative to the lowest isomer listed (kJ/mol) |
| --- | --- |
| C=C[C@H](Br)OC(=O)Cc1ccc(C#N)cc1 | 0 |
| O=[N+]([O-])c1ccc(/C=C/C=C/C=C\Br)cc1 | 316 |